**Conformers (computed, isolated molecules, atoms numbered as in the SMILES, hydrogens last, from a machine-learned potential, ±0.4 kJ/mol)**

**CCO[C@H](O)[C@H]1CCC[C@@H]2[C@H]1C[C@]1([C@@](C)(N)C#N)NCCC[C@@H]21**

conformer,shape,relative energy (kJ/mol)
1,C1-C2-O3-C4 -180°; C2-O3-C4-O5 -67°; O3-C4-O5-H30 -64°; O3-C4-C6-C7 -176°; C12-C13-C14-C15 -81°,0.00
2,C1-C2-O3-C4 180°; C2-O3-C4-O5 -66°; O3-C4-O5-H30 -70°; O3-C4-C6-C7 -56°; C12-C13-C14-C15 167°,3.82
3,C1-C2-O3-C4 178°; C2-O3-C4-O5 -68°; O3-C4-O5-H30 -63°; O3-C4-C6-C7 177°; C12-C13-C14-C15 -42°,5.66
4,C1-C2-O3-C4 -85°; C2-O3-C4-O5 -68°; O3-C4-O5-H30 -67°; O3-C4-C6-C7 -56°; C12-C13-C14-C15 167°,8.28
5,C1-C2-O3-C4 -178°; C2-O3-C4-O5 -68°; O3-C4-O5-H30 -65°; O3-C4-C6-C7 141°; C12-C13-C14-C15 -75°,8.79

**CCO[C@H](O)C[C@@H](C)C(F)(F)c1nnn[nH]1**

conformer,shape,relative energy (kJ/mol)
1,C1-C2-O3-C4 -171°; C2-O3-C4-O5 -63°; O3-C4-O5-H23 -53°; O3-C4-C6-C7 79°; C4-C6-C7-C8 166°; hydrogen bond O5-H···N13 2.03 Å,0.00
2,C1-C2-O3-C4 -172°; C2-O3-C4-O5 -65°; O3-C4-O5-H23 91°; O3-C4-C6-C7 -148°; C4-C6-C7-C8 175°; hydrogen bond N16-H···O5 1.89 Å,11.64
3,C1-C2-O3-C4 -179°; C2-O3-C4-O5 -67°; O3-C4-O5-H23 -61°; O3-C4-C6-C7 177°; C4-C6-C7-C8 65°,12.20
4,C1-C2-O3-C4 179°; C2-O3-C4-O5 -70°; O3-C4-O5-H23 -58°; O3-C4-C6-C7 176°; C4-C6-C7-C8 64°,13.89
5,C1-C2-O3-C4 -175°; C2-O3-C4-O5 -63°; O3-C4-O5-H23 84°; O3-C4-C6-C7 84°; C4-C6-C7-C8 169°; hydrogen bond N16-H···O3 1.91 Å,14.51

**CCO[C@H](O)C[C@]1(F)C[C@](N)(C(=O)O)CN1**

conformer,shape,relative energy (kJ/mol)
1,C1-C2-O3-C4 -176°; C2-O3-C4-O5 -71°; O3-C4-O5-H23 -62°; O3-C4-C6-C7 -67°; C4-C6-C7-F8 -171°; hydrogen bond O14-H···N11 1.88 Å,0.00
2,C1-C2-O3-C4 -83°; C2-O3-C4-O5 -67°; O3-C4-O5-H23 -71°; O3-C4-C6-C7 53°; C4-C6-C7-F8 -101°; hydrogen bond O5-H···N16 2.07 Å; hydrogen bond O14-H···N11 1.89 Å; hydrogen bond N16-H···O3 2.27 Å,0.33
3,C1-C2-O3-C4 102°; C2-O3-C4-O5 -62°; O3-C4-O5-H23 -76°; O3-C4-C6-C7 56°; C4-C6-C7-F8 51°; hydrogen bond O14-H···N11 1.90 Å,1.12
4,C1-C2-O3-C4 -179°; C2-O3-C4-O5 -64°; O3-C4-O5-H23 -76°; O3-C4-C6-C7 57°; C4-C6-C7-F8 52°,3.33
5,C1-C2-O3-C4 -86°; C2-O3-C4-O5 -72°; O3-C4-O5-H23 -61°; O3-C4-C6-C7 -60°; C4-C6-C7-F8 -48°; hydrogen bond N16-H···O3 2.21 Å,6.14

**CCO[C@H](O)C[C@@]1(F)C[C@](N)(C(=O)O)CN1**

conformer,shape,relative energy (kJ/mol)
1,C1-C2-O3-C4 -179°; C2-O3-C4-O5 -66°; O3-C4-O5-H23 -76°; O3-C4-C6-C7 61°; C4-C6-C7-F8 170°; hydrogen bond O5-H···N16 1.95 Å,0.00
2,C1-C2-O3-C4 180°; C2-O3-C4-O5 -63°; O3-C4-O5-H23 -76°; O3-C4-C6-C7 56°; C4-C6-C7-F8 54°; hydrogen bond O14-H···N16 1.86 Å; hydrogen bond N16-H···O3 2.03 Å,4.31
3,C1-C2-O3-C4 82°; C2-O3-C4-O5 -148°; O3-C4-O5-H23 37°; O3-C4-C6-C7 -179°; C4-C6-C7-F8 168°; hydrogen bond N11-H···O5 2.13 Å; hydrogen bond O14-H···N11 1.87 Å,15.19
4,C1-C2-O3-C4 -86°; C2-O3-C4-O5 -74°; O3-C4-O5-H23 -59°; O3-C4-C6-C7 -67°; C4-C6-C7-F8 -51°,21.69
5,C1-C2-O3-C4 -87°; C2-O3-C4-O5 -82°; O3-C4-O5-H23 80°; O3-C4-C6-C7 60°; C4-C6-C7-F8 179°; hydrogen bond N11-H···O3 2.06 Å; hydrogen bond O14-H···N11 1.87 Å; hydrogen bond N16-H···O5 2.08 Å,23.43